## Conformers, calculated (isolated molecules, atoms numbered as in the SMILES, hydrogens last, ±0.004 eV)

### O[C@H](/C(=C/[C@H]1CN1)c1ccc[nH]1)c1ccccn1

conformer: shape | ΔE (eV)
1: H19-O1-C2-C3 147°; O1-C2-C3-C4 119°; C3-C4-C5-C6 172°; C2-C3-C8-C9 -141°; O1-C2-C13-C14 162°; hydrogen bond O1-H···N18 1.95 Å; hydrogen bond N12-H···O1 2.14 Å | 0.000
2: H19-O1-C2-C3 113°; O1-C2-C3-C4 -25°; C3-C4-C5-C6 -30°; C2-C3-C8-C9 -35°; O1-C2-C13-C14 -169°; hydrogen bond O1-H···N18 1.91 Å; hydrogen bond N12-H···N7 1.91 Å | 0.042
3: H19-O1-C2-C3 99°; O1-C2-C3-C4 -117°; C3-C4-C5-C6 128°; C2-C3-C8-C9 144°; O1-C2-C13-C14 -157°; hydrogen bond O1-H···N18 2.00 Å; hydrogen bond N12-H···O1 2.05 Å | 0.046
4: H19-O1-C2-C3 148°; O1-C2-C3-C4 122°; C3-C4-C5-C6 63°; C2-C3-C8-C9 -147°; O1-C2-C13-C14 163°; hydrogen bond O1-H···N18 1.96 Å; hydrogen bond N12-H···O1 2.09 Å | 0.073
5: H19-O1-C2-C3 -47°; O1-C2-C3-C4 -32°; C3-C4-C5-C6 163°; C2-C3-C8-C9 -139°; O1-C2-C13-C14 16°; hydrogen bond N12-H···N18 1.99 Å | 0.102

### O[C@H](/C(=C\[C@H]1CN1)c1ccc[nH]1)c1ccccn1

1: H19-O1-C2-C3 149°; O1-C2-C3-C4 114°; C3-C4-C5-C6 -120°; C2-C3-C8-C9 -145°; O1-C2-C13-C14 163°; hydrogen bond O1-H···N18 1.98 Å; hydrogen bond N12-H···O1 2.19 Å | 0.000
2: H19-O1-C2-C3 57°; O1-C2-C3-C4 -45°; C3-C4-C5-C6 -66°; C2-C3-C8-C9 -137°; O1-C2-C13-C14 10°; hydrogen bond O1-H···N7 1.77 Å; hydrogen bond N12-H···N18 2.04 Å | 0.006
3: H19-O1-C2-C3 139°; O1-C2-C3-C4 123°; C3-C4-C5-C6 -47°; C2-C3-C8-C9 -143°; O1-C2-C13-C14 171°; hydrogen bond O1-H···N18 1.93 Å; hydrogen bond N12-H···O1 2.11 Å | 0.015
4: H19-O1-C2-C3 149°; O1-C2-C3-C4 123°; C3-C4-C5-C6 -95°; C2-C3-C8-C9 -145°; O1-C2-C13-C14 160°; hydrogen bond O1-H···N18 1.98 Å; hydrogen bond N12-H···O1 2.09 Å | 0.051
5: H19-O1-C2-C3 114°; O1-C2-C3-C4 -110°; C3-C4-C5-C6 169°; C2-C3-C8-C9 145°; O1-C2-C13-C14 -167°; hydrogen bond O1-H···N18 1.96 Å; hydrogen bond N12-H···O1 2.10 Å | 0.071

### CC(=O)N[C@H]1C[C@@H](OC(C)=O)C(=O)O1

1: C1-C2-N4-C5 169°; C2-N4-C5-C6 147°; C6-C7-O8-C9 66°; C7-O8-C9-C10 175°; hydrogen bond N4-H···O11 2.13 Å | 0.000
2: C1-C2-N4-C5 173°; C2-N4-C5-C6 147°; C6-C7-O8-C9 66°; C7-O8-C9-C10 175°; hydrogen bond N4-H···O11 2.11 Å | 0.002
3: C1-C2-N4-C5 -15°; C2-N4-C5-C6 168°; C6-C7-O8-C9 -84°; C7-O8-C9-C10 -178° | 0.159
4: C1-C2-N4-C5 -14°; C2-N4-C5-C6 169°; C6-C7-O8-C9 -152°; C7-O8-C9-C10 -172° | 0.162
5: C1-C2-N4-C5 -17°; C2-N4-C5-C6 172°; C6-C7-O8-C9 -86°; C7-O8-C9-C10 -178° | 0.166